# Computed reaction thermochemistry (gas phase, 298.15 K, machine-learned potential, ±0.9 kcal/mol)

reaction	reaction enthalpy (kcal/mol)
Nc1ccc2ccc(C(F)(F)F)cc2n1 + O[N+](=O)[O-] -> Nc1ccc2c([N+](=O)[O-])cc(C(F)(F)F)cc2n1 + O	-26.0
Nc1ccc2ccc(C(F)(F)F)cc2n1 + C -> Cc1ccc2ccc(N)nc2c1 + FC(F)F	5.3
Nc1ccc2ccc(C(F)(F)F)cc2n1 + ClCl -> Nc1ccc2cc(Cl)c(C(F)(F)F)cc2n1 + Cl	-25.7
Nc1ccc2ccc(C(F)(F)F)cc2n1 + ClCl -> Nc1ccc2c(Cl)cc(C(F)(F)F)cc2n1 + Cl	-28.8
Nc1ccc2ccc(C(F)(F)F)nc2c1 + C -> Cc1ccc2ccc(N)cc2n1 + FC(F)F	2.5
Nc1ccc2ccc(C(F)(F)F)nc2c1 + ClCl -> Nc1cc2nc(C(F)(F)F)ccc2cc1Cl + Cl	-29.4
Nc1ccc2ccc(C(F)(F)F)nc2c1 + O[N+](=O)[O-] -> Nc1ccc2cc([N+](=O)[O-])c(C(F)(F)F)nc2c1 + O	-21.5
Nc1ccc2ccc(C(F)(F)F)nc2c1 + O[N+](=O)[O-] -> Nc1cc2nc(C(F)(F)F)ccc2cc1[N+](=O)[O-] + O	-28.6